Calculated geometry (gas phase, Å, at the energy minimum)

O=[N+]([O-])CS(=O)(=O)NCO, C2H6N2O5S

Rotational constants (GHz): 1.716, 0.962, 0.757

16
C2H6N2O5S
S -0.792 -0.389 0.667
O -1.803 1.802 -1.924
O -1.083 -1.171 -0.491
H -2.367 1.318 0.338
O 1.667 -2.281 -0.225
H 1.057 -0.561 1.832
C 1.684 -0.887 -0.159
O -1.397 -0.627 1.934
N 0.811 -0.337 0.878
O 0.293 1.774 -1.346
C -1.286 1.288 0.270
H 2.696 -0.592 0.098
H 0.823 -2.542 -0.605
N -0.902 1.655 -1.120
H 1.400 -0.424 -1.100
H -0.799 1.973 0.955

O=[N+]([O-])CS(=O)(=O)NCc1ccccc1, C8H10N2O4S

Rotational constants (GHz): 0.808, 0.472, 0.377

25
C8H10N2O4S
H 1.710 -1.723 -1.640
N -1.763 -0.619 -1.155
O 0.309 0.975 -2.579
C 0.976 -0.944 -1.464
H 2.310 1.800 2.672
C 0.692 2.134 1.299
O 2.201 0.074 -3.140
H -2.276 -1.279 0.740
O -0.828 -1.960 -2.989
H 1.608 -0.512 3.209
H -0.385 -1.485 2.111
N 1.177 0.117 -2.487
H -1.776 0.176 -1.781
C -0.089 -0.466 1.897
C -0.830 0.282 0.986
S -0.651 -1.700 -1.603
C -2.000 -0.339 0.269
C 1.038 0.079 2.506
H -0.999 2.177 -0.016
H 1.090 -0.488 -0.483
C -0.434 1.589 0.696
H -2.867 0.319 0.297
O -0.638 -2.728 -0.616
C 1.432 1.377 2.205
H 0.993 3.145 1.064

C#CCCS(=O)(=O)O, C4H6O3S

Rotational constants (GHz): 3.364, 1.334, 1.195

14
C4H6O3S
H -2.921 1.104 1.573
O -0.170 -0.681 -2.075
H 2.010 -0.923 -0.108
C 1.177 -0.252 0.098
C 0.074 -0.999 0.847
O 1.788 0.839 -2.185
C -2.065 0.514 1.355
H 0.487 -1.370 1.785
H 1.546 0.614 0.643
C -1.100 -0.176 1.139
O -0.223 1.582 -1.141
H -0.235 -1.860 0.256
H -1.027 1.282 -0.685
S 0.660 0.325 -1.500

CC(=O)OCS(=O)(=O)O, C3H6O5S

Rotational constants (GHz): 3.169, 0.981, 0.922

15
C3H6O5S
O 1.364 1.507 0.832
C -2.385 -0.124 0.785
S 1.948 0.659 -0.148
H 0.807 -0.875 -1.567
C 0.629 0.158 -1.276
H 1.586 -1.090 0.905
O 2.386 -0.698 0.501
O -0.668 0.344 -0.740
H -2.454 0.932 1.037
O -0.252 -1.236 0.799
H -2.609 -0.735 1.651
H 0.704 0.824 -2.129
H -3.096 -0.324 -0.014
C -1.001 -0.420 0.314
O 3.040 1.077 -0.950

CCCS(=O)(=O)O, C3H8O3S

Rotational constants (GHz): 4.405, 1.332, 1.303

15
C3H8O3S
H 0.555 1.257 -0.717
H -0.631 -0.929 1.074
C 0.533 0.632 2.008
H 0.835 0.027 2.861
H 1.354 1.307 1.767
C -0.241 0.597 -0.373
H 1.040 -0.859 0.540
O 0.647 -1.051 -2.182
S -0.727 -0.349 -1.782
H -1.116 1.207 -0.146
O -1.621 -1.386 -1.380
C 0.180 -0.249 0.817
H -0.321 1.237 2.312
H 0.568 -1.988 -1.966
O -1.054 0.546 -2.831

CN(C)CS(=O)(=O)O, C3H9NO3S

Rotational constants (GHz): 3.065, 1.319, 1.200

17
C3H9NO3S
H -1.017 1.061 -1.524
O -0.180 -3.058 -0.068
C 0.091 1.380 0.944
S -0.593 -1.696 0.058
C 0.058 1.251 -1.472
H 0.537 0.771 -2.324
H 0.225 2.458 0.877
H 0.234 2.323 -1.540
N 0.665 0.767 -0.241
O -1.676 -1.169 -0.695
H 1.299 -1.015 -1.087
H -0.692 -2.261 2.076
H 0.609 1.020 1.831
C 0.864 -0.635 -0.162
O -0.963 -1.469 1.597
H -0.979 1.169 1.058
H 1.517 -0.897 0.671